Distorted molecules, calculated forces (kJ/mol/Å, ±0.9) and positions (Å). Atoms in the order of the SMILES, hydrogens last

C=CCCOC(=O)CNC(C)=O:

Energy above the relaxed shape: 156.1 kJ/mol

atom Fx Fy Fz x y z
C1 -281.3 217.0 -270.5 0.097 -3.266 -0.297
C2 -36.2 -231.4 275.8 0.144 -2.543 -1.494
C3 96.2 172.2 -266.6 -1.119 -2.280 -2.204
C4 -134.0 23.4 5.7 -1.260 -0.747 -2.462
O5 165.6 -37.8 -105.0 -1.440 -0.034 -1.173
C6 -111.4 55.6 142.3 -0.279 0.467 -0.670
O7 -53.9 -33.3 -24.6 0.808 0.543 -1.184
C8 -413.7 -263.4 -271.0 -0.582 1.018 0.761
N9 605.6 366.3 315.3 0.517 1.535 1.263
C10 198.0 -210.8 -195.5 0.539 2.321 2.461
C11 -321.5 31.4 -559.6 1.895 2.910 2.919
O12 -204.5 60.7 134.1 -0.439 2.379 3.123
H13 228.3 -64.0 146.1 0.949 -3.362 0.246
H14 141.0 26.2 -101.2 -0.889 -3.514 0.220
H15 -19.2 -4.2 28.0 1.085 -2.241 -1.953
H16 -87.2 -38.8 38.2 -1.953 -2.671 -1.688
H17 -33.1 12.7 117.5 -1.043 -2.687 -3.265
H18 112.7 -60.0 68.9 -2.190 -0.457 -3.048
H19 -31.9 -8.8 34.1 -0.374 -0.359 -2.987
H20 29.6 18.6 -18.0 -1.022 0.179 1.340
H21 -2.1 15.5 -7.8 -1.417 1.718 0.663
H22 -98.7 -17.4 33.1 1.383 1.547 0.704
H23 21.5 126.3 -2.3 1.816 3.919 2.618
H24 188.3 -104.7 -104.5 2.675 2.483 2.408
H25 41.8 -51.6 587.5 1.958 2.817 3.871

C=C[C@@H](CCl)C[C@@H](C=C)CC#N:

Energy above the relaxed shape: 672.7 kJ/mol

atom Fx Fy Fz x y z
C1 -2730.9 -2092.3 -1568.9 -2.687 -0.340 0.463
C2 2720.8 1886.9 1071.4 -1.916 0.158 0.973
C3 -93.1 -196.9 255.6 -0.842 1.068 0.013
C4 -207.5 278.0 -50.5 -1.082 2.465 0.375
Cl5 37.6 40.1 -96.0 -0.244 3.592 -0.735
C6 252.9 55.8 79.9 0.556 0.666 0.309
C7 -197.7 48.6 420.9 0.938 -0.781 -0.165
C8 -101.1 151.1 -331.3 0.838 -1.002 -1.563
C9 317.8 104.0 -201.7 -0.125 -1.769 -2.113
C10 260.6 -251.5 432.2 2.348 -1.051 0.168
C11 -149.2 31.4 -538.9 2.677 -1.067 1.775
N12 21.5 -7.7 288.6 2.601 -1.097 2.906
H13 -7.0 138.4 172.6 -2.805 -0.682 -0.640
H14 55.5 127.1 -172.1 -3.340 -1.051 1.176
H15 54.8 27.1 340.5 -1.605 0.209 1.922
H16 -53.9 18.4 -41.3 -1.037 0.833 -1.018
H17 -28.2 -119.7 58.2 -0.683 2.924 1.279
H18 155.0 -79.2 27.9 -2.182 2.797 0.273
H19 -85.0 -89.1 -176.9 0.871 0.880 1.425
H20 -55.6 -51.2 9.5 1.260 1.373 -0.213
H21 184.7 117.8 -137.1 0.183 -1.497 0.448
H22 -74.9 -117.2 84.7 1.458 -0.293 -2.218
H23 -97.0 -14.0 107.8 0.004 -1.907 -3.214
H24 -157.8 -135.4 67.8 -0.540 -2.430 -1.437
H25 2.8 99.6 -27.6 2.588 -2.125 -0.052
H26 -25.1 29.8 -75.4 3.140 -0.409 -0.186

[N-]=[N+]=NCc1ccc(N)cc1:

Energy above the relaxed shape: 28.0 kJ/mol

atom Fx Fy Fz x y z
N1 -1.1 1.3 -0.4 1.652 2.778 1.840
N2 0.4 -0.4 0.8 2.095 1.744 1.692
N3 1.3 0.4 0.9 2.613 0.627 1.646
C4 8.5 -11.5 7.8 2.402 -0.066 0.346
C5 12.3 127.7 -103.9 0.955 -0.211 -0.014
C6 -5.6 20.7 -17.9 0.167 -1.190 0.590
C7 -4.9 -2.2 -0.7 -1.183 -1.301 0.302
C8 31.3 6.5 4.8 -1.787 -0.425 -0.604
N9 -2.7 0.5 -3.2 -3.132 -0.574 -0.941
C10 144.7 75.4 -22.0 -1.005 0.556 -1.213
C11 -372.1 -477.0 297.0 0.395 0.721 -0.954
H12 2.6 0.4 1.0 2.875 -1.035 0.478
H13 -1.3 -1.9 1.8 2.942 0.472 -0.437
H14 2.4 3.9 -2.8 0.618 -1.872 1.300
H15 1.2 1.6 -0.7 -1.777 -2.074 0.774
H16 0.0 1.0 -0.2 -3.569 0.262 -1.290
H17 1.9 1.0 -0.1 -3.694 -1.013 -0.231
H18 -15.5 -3.3 -1.3 -1.457 1.237 -1.923
H19 196.5 255.8 -160.9 0.939 1.428 -1.398

N#CCBCB(O)O:

Energy above the relaxed shape: 164.7 kJ/mol

atom Fx Fy Fz x y z
N1 8.9 1.1 11.5 -1.235 -2.445 0.520
C2 4.3 6.9 -4.6 -1.098 -1.765 -0.407
C3 -2.5 -1.2 -3.0 -0.852 -0.819 -1.484
B4 3.5 1.0 -0.6 -0.328 0.588 -0.970
C5 -5.2 -30.7 6.6 -0.301 0.961 0.521
B6 3.1 442.5 -136.0 1.101 0.431 1.100
O7 -497.1 -892.0 129.3 1.513 -0.669 1.555
O8 27.9 205.1 -57.6 2.201 1.232 1.149
H9 -0.1 -0.3 0.5 -0.161 -1.256 -2.206
H10 1.2 -0.4 0.7 -1.783 -0.641 -2.031
H11 -2.1 -1.5 1.1 0.080 1.329 -1.811
H12 6.0 -4.4 4.5 -0.352 2.037 0.683
H13 -6.3 -0.1 0.1 -1.087 0.457 1.088
H14 445.0 258.7 47.6 0.498 -1.393 1.478
H15 13.4 15.5 -0.6 2.038 2.118 0.831

C=C(C)CO[SiH2]S(C)(=O)=O:

Energy above the relaxed shape: 130.4 kJ/mol

atom Fx Fy Fz x y z
C1 -247.9 -264.2 127.7 -0.238 2.894 0.431
C2 117.8 -36.1 38.9 0.753 2.128 0.012
C3 77.3 -500.0 74.3 1.977 2.755 -0.631
C4 147.3 145.4 161.2 0.820 0.607 0.280
O5 -63.1 -181.6 116.7 -0.353 0.145 0.877
Si6 -240.9 198.0 -224.1 -0.466 -1.402 1.535
S7 86.3 867.3 -377.2 -0.504 -2.872 -0.166
C8 -58.3 256.6 47.4 -1.958 -2.485 -1.142
O9 -56.0 -793.3 283.1 -0.624 -4.130 0.278
O10 -46.6 -42.0 74.3 0.614 -2.468 -1.024
H11 144.2 132.6 -91.6 -1.115 2.338 0.956
H12 5.1 106.8 -9.1 -0.323 3.919 0.222
H13 -15.6 283.2 -55.2 1.864 3.759 -0.688
H14 30.5 98.4 42.9 2.096 2.196 -1.594
H15 -95.5 49.6 -92.9 2.874 2.482 0.022
H16 31.5 -61.7 -149.3 0.988 0.073 -0.605
H17 -101.9 67.1 -93.1 1.715 0.348 0.969
H18 161.9 -49.1 116.1 0.552 -1.891 2.324
H19 39.1 -17.6 1.0 -1.824 -1.379 2.142
H20 28.9 -109.7 -84.5 -2.025 -3.075 -2.011
H21 8.4 -30.6 24.7 -2.877 -2.581 -0.568
H22 47.0 -119.1 68.7 -1.966 -1.409 -1.521

C=CO[C@@H](/C=C/C#N)C(C)=O:

Energy above the relaxed shape: 427.4 kJ/mol

atom Fx Fy Fz x y z
C1 -435.6 -52.6 565.3 0.432 0.545 -2.800
C2 436.7 -226.5 -237.2 1.125 -0.027 -1.839
O3 37.8 177.8 41.3 0.747 -0.614 -0.698
C4 -88.5 -159.2 -50.8 -0.541 -0.235 -0.301
C5 -133.0 -461.1 470.1 -0.790 -0.988 0.891
C6 -303.0 41.3 295.0 0.097 -1.843 1.532
C7 536.8 1546.3 -2621.0 -0.133 -2.621 2.931
N8 -598.9 -1364.0 2278.9 -0.369 -3.127 3.771
C9 150.5 55.7 -64.6 -0.973 1.173 0.045
C10 -362.2 307.8 208.4 0.278 1.917 0.556
O11 140.7 18.4 45.8 -2.142 1.481 -0.079
H12 44.8 -9.0 -27.7 -0.621 0.802 -2.601
H13 259.0 152.1 -523.3 0.766 0.794 -3.660
H14 -236.8 96.7 121.0 2.226 -0.391 -2.164
H15 -78.5 7.4 -81.8 -1.215 -0.648 -1.019
H16 164.9 109.3 -104.7 -1.858 -1.178 1.310
H17 277.2 6.6 -119.8 1.099 -1.875 1.405
H18 159.1 -25.0 -205.9 1.004 2.165 -0.122
H19 37.8 -97.5 53.5 0.696 1.473 1.423
H20 -8.9 -124.5 -42.5 -0.006 2.958 0.937

C=C(C)/C=C\CCl:

Energy above the relaxed shape: 9.0 kJ/mol

atom Fx Fy Fz x y z
C1 259.3 78.0 37.5 1.088 1.173 -0.149
C2 -205.0 -74.4 -13.2 -0.161 0.860 -0.353
C3 -90.1 -56.1 49.6 -0.947 1.440 -1.502
C4 20.1 74.6 -63.9 -0.917 -0.056 0.562
C5 67.3 -13.7 -20.8 -0.510 -1.228 1.045
C6 3.1 8.1 57.6 0.797 -1.869 0.715
Cl7 -19.9 8.0 -28.2 1.965 -1.705 2.113
H8 -38.1 -50.8 49.8 1.619 1.868 -0.829
H9 -32.1 20.1 -49.2 1.655 0.796 0.716
H10 34.7 -10.2 -19.6 -1.840 1.959 -1.111
H11 31.3 33.5 -21.2 -0.367 2.122 -2.091
H12 12.5 17.0 11.8 -1.326 0.640 -2.153
H13 -12.5 7.5 4.3 -1.913 0.271 0.821
H14 -26.3 -29.3 27.3 -1.151 -1.755 1.718
H15 7.8 -1.4 -5.0 1.270 -1.410 -0.142
H16 -12.2 -10.6 -16.5 0.717 -2.940 0.601

O=C(O)c1ccc([C@@H]2CO2)s1:

Energy above the relaxed shape: 1118.4 kJ/mol

atom Fx Fy Fz x y z
O1 371.6 -765.6 413.9 0.022 -0.614 3.607
C2 -361.6 803.6 -515.6 -0.355 0.227 2.991
O3 -1.7 304.9 -1336.6 -1.053 1.240 3.601
C4 478.1 -1183.9 2295.3 -0.200 0.449 1.403
C5 -1358.2 2736.2 -1740.4 -0.631 1.195 0.738
C6 358.8 -1012.2 561.2 -0.420 1.330 -0.714
C7 -275.5 425.0 600.1 0.335 0.015 -0.947
C8 145.2 -1031.1 93.7 0.833 -0.321 -2.137
C9 798.1 762.9 -565.5 0.457 -2.114 -2.538
O10 -277.3 228.9 -5.6 1.800 -1.721 -2.143
S11 718.4 -1056.9 -783.6 0.506 -0.661 0.755
H12 -0.5 -267.8 1238.2 -1.048 1.065 4.395
H13 58.0 -241.8 25.5 -1.120 2.244 1.045
H14 -113.4 426.0 -397.0 -0.478 1.903 -1.479
H15 70.0 292.9 -452.9 0.821 0.351 -2.833
H16 -553.4 -346.8 594.0 -0.135 -2.436 -1.913
H17 -56.6 -74.5 -24.6 0.403 -2.097 -3.607